**Conformers (computed, isolated molecules, atoms numbered as in the SMILES, hydrogens last, ±0.4 kJ/mol)**

**CC(=O)C/C=C/c1cccc([S@](C)=O)c1**

{"conformer": "1", "shape": "C1-C2-C4-C5 -166°; C2-C4-C5-C6 132°; C5-C6-C7-C8 22°; C10-C11-S12-C13 -77°", "delta_e_kj_per_mol": 0.00}
{"conformer": "2", "shape": "C1-C2-C4-C5 -89°; C2-C4-C5-C6 113°; C5-C6-C7-C8 15°; C10-C11-S12-C13 -77°", "delta_e_kj_per_mol": 0.40}
{"conformer": "3", "shape": "C1-C2-C4-C5 85°; C2-C4-C5-C6 -114°; C5-C6-C7-C8 9°; C10-C11-S12-C13 -76°", "delta_e_kj_per_mol": 0.64}
{"conformer": "4", "shape": "C1-C2-C4-C5 -87°; C2-C4-C5-C6 112°; C5-C6-C7-C8 -13°; C10-C11-S12-C13 -77°", "delta_e_kj_per_mol": 0.77}
{"conformer": "5", "shape": "C1-C2-C4-C5 84°; C2-C4-C5-C6 -115°; C5-C6-C7-C8 -12°; C10-C11-S12-C13 106°", "delta_e_kj_per_mol": 1.74}

**CC(=O)C/C=C\c1cccc([S@](C)=O)c1**

{"conformer": "1", "shape": "C1-C2-C4-C5 -57°; C2-C4-C5-C6 -101°; C5-C6-C7-C8 -139°; C10-C11-S12-C13 115°", "delta_e_kj_per_mol": 0.00}
{"conformer": "2", "shape": "C1-C2-C4-C5 -66°; C2-C4-C5-C6 -103°; C5-C6-C7-C8 -138°; C10-C11-S12-C13 118°", "delta_e_kj_per_mol": 0.12}
{"conformer": "3", "shape": "C1-C2-C4-C5 -174°; C2-C4-C5-C6 154°; C5-C6-C7-C8 -151°; C10-C11-S12-C13 -80°", "delta_e_kj_per_mol": 4.25}
{"conformer": "4", "shape": "C1-C2-C4-C5 158°; C2-C4-C5-C6 101°; C5-C6-C7-C8 137°; C10-C11-S12-C13 112°", "delta_e_kj_per_mol": 5.08}
{"conformer": "5", "shape": "C1-C2-C4-C5 -158°; C2-C4-C5-C6 -101°; C5-C6-C7-C8 -125°; C10-C11-S12-C13 119°", "delta_e_kj_per_mol": 6.82}

**CC(=O)C/C=C/c1cccc([N+](=O)[O-])c1**

{"conformer": "1", "shape": "C1-C2-C4-C5 168°; C2-C4-C5-C6 -130°; C5-C6-C7-C8 1°; C10-C11-N12-O13 0°", "delta_e_kj_per_mol": 0.00}
{"conformer": "2", "shape": "C1-C2-C4-C5 170°; C2-C4-C5-C6 -132°; C5-C6-C7-C8 165°; C10-C11-N12-O13 0°", "delta_e_kj_per_mol": 1.26}
{"conformer": "3", "shape": "C1-C2-C4-C5 177°; C2-C4-C5-C6 -127°; C5-C6-C7-C8 -166°; C10-C11-N12-O13 -178°", "delta_e_kj_per_mol": 1.34}
{"conformer": "4", "shape": "C1-C2-C4-C5 86°; C2-C4-C5-C6 -114°; C5-C6-C7-C8 -165°; C10-C11-N12-O13 1°", "delta_e_kj_per_mol": 2.33}

**CC(=O)C/C=C\c1cccc([N+](=O)[O-])c1**

{"conformer": "1", "shape": "C1-C2-C4-C5 77°; C2-C4-C5-C6 103°; C5-C6-C7-C8 -39°; C10-C11-N12-O13 1°", "delta_e_kj_per_mol": 0.00}
{"conformer": "2", "shape": "C1-C2-C4-C5 165°; C2-C4-C5-C6 -101°; C5-C6-C7-C8 -143°; C10-C11-N12-O13 173°", "delta_e_kj_per_mol": 0.65}
{"conformer": "3", "shape": "C1-C2-C4-C5 -169°; C2-C4-C5-C6 98°; C5-C6-C7-C8 144°; C10-C11-N12-O13 9°", "delta_e_kj_per_mol": 0.77}
{"conformer": "4", "shape": "C1-C2-C4-C5 160°; C2-C4-C5-C6 102°; C5-C6-C7-C8 -49°; C10-C11-N12-O13 1°", "delta_e_kj_per_mol": 2.10}

**CC(=O)Cc1cccc(/C=C/C2CCC2)c1**

{"conformer": "1", "shape": "C1-C2-C4-C5 -74°; C2-C4-C5-C6 113°; C8-C9-C10-C11 10°; C10-C11-C12-C13 -128°", "delta_e_kj_per_mol": 0.00}
{"conformer": "2", "shape": "C1-C2-C4-C5 -60°; C2-C4-C5-C6 -73°; C8-C9-C10-C11 161°; C10-C11-C12-C13 127°", "delta_e_kj_per_mol": 0.87}
{"conformer": "3", "shape": "C1-C2-C4-C5 64°; C2-C4-C5-C6 -110°; C8-C9-C10-C11 16°; C10-C11-C12-C13 -115°", "delta_e_kj_per_mol": 2.35}
{"conformer": "4", "shape": "C1-C2-C4-C5 -74°; C2-C4-C5-C6 120°; C8-C9-C10-C11 -169°; C10-C11-C12-C13 -130°", "delta_e_kj_per_mol": 3.84}
{"conformer": "5", "shape": "C1-C2-C4-C5 -74°; C2-C4-C5-C6 -66°; C8-C9-C10-C11 12°; C10-C11-C12-C13 131°", "delta_e_kj_per_mol": 4.70}

**CC(=O)Cc1cccc(/C=C\C2CCC2)c1**

{"conformer": "1", "shape": "C1-C2-C4-C5 -61°; C2-C4-C5-C6 -68°; C8-C9-C10-C11 -142°; C10-C11-C12-C13 -112°", "delta_e_kj_per_mol": 0.00}
{"conformer": "2", "shape": "C1-C2-C4-C5 74°; C2-C4-C5-C6 -116°; C8-C9-C10-C11 145°; C10-C11-C12-C13 -147°", "delta_e_kj_per_mol": 0.19}
{"conformer": "3", "shape": "C1-C2-C4-C5 -71°; C2-C4-C5-C6 109°; C8-C9-C10-C11 36°; C10-C11-C12-C13 -109°", "delta_e_kj_per_mol": 4.84}
{"conformer": "4", "shape": "C1-C2-C4-C5 72°; C2-C4-C5-C6 68°; C8-C9-C10-C11 -43°; C10-C11-C12-C13 -139°", "delta_e_kj_per_mol": 5.07}
{"conformer": "5", "shape": "C1-C2-C4-C5 57°; C2-C4-C5-C6 81°; C8-C9-C10-C11 -128°; C10-C11-C12-C13 -179°", "delta_e_kj_per_mol": 8.92}